Conformers of C=CCCC(=O)O/N=C/C(F)(F)F, calculated (gas phase, atoms numbered as in the SMILES, hydrogens last, ±0.1 kcal/mol)

| conformer | shape | relative energy (kcal/mol) |
| --- | --- | --- |
| 1 | C1-C2-C3-C4 114°; C2-C3-C4-C5 66°; C3-C4-C5-O6 17°; C4-C5-O7-N8 -176°; C5-O7-N8-C9 -178° | 0.00 |
| 2 | C1-C2-C3-C4 0°; C2-C3-C4-C5 -180°; C3-C4-C5-O6 0°; C4-C5-O7-N8 0°; C5-O7-N8-C9 180° | 0.07 |
| 3 | C1-C2-C3-C4 -118°; C2-C3-C4-C5 -179°; C3-C4-C5-O6 0°; C4-C5-O7-N8 -1°; C5-O7-N8-C9 180° | 0.08 |
| 4 | C1-C2-C3-C4 118°; C2-C3-C4-C5 178°; C3-C4-C5-O6 -3°; C4-C5-O7-N8 -180°; C5-O7-N8-C9 -180° | 0.19 |
| 5 | C1-C2-C3-C4 0°; C2-C3-C4-C5 180°; C3-C4-C5-O6 0°; C4-C5-O7-N8 -180°; C5-O7-N8-C9 -179° | 0.26 |